**Bonds broken and formed, computed (gas phase, 298.15 K, bond dissociation enthalpies in kJ/mol, from a machine-learned potential, ±2 kJ/mol)**

CN(C)CN(C)C(=O)CC#N + Br → CN(C)CN(C)C(=O)CBr + C#N: ΔH 47.1 kJ/mol
  broken: C-C in CN(C)CN(C)C(=O)CC#N 484.6, Br-H in Br 364.7
  formed: C-Br in CN(C)CN(C)C(=O)CBr 273.9, C-H in C#N 528.3